Electron affinities of radicals (calculated, gas phase, 298.15 K, from a machine-learned potential, ±0.5 kcal/mol)

| radical | anion | electron affinity (kcal/mol) |
| --- | --- | --- |
| [CH2]C(=O)Nc1ccc(N)c(Cl)c1 | [CH2-]C(=O)Nc1ccc(N)c(Cl)c1 | 44.8 |
| CC(=O)Nc1ccc([NH])c(Cl)c1 | CC(=O)Nc1ccc([NH-])c(Cl)c1 | 49.8 |
| C#C[CH]C(=O)C=CCC(C)(C)C | C#C[CH-]C(=O)C=CCC(C)(C)C | 51.1 |
| CC(=O)[N]c1ccc(N)c(Cl)c1 | CC(=O)[N-]c1ccc(N)c(Cl)c1 | 59.1 |
| [C]#CCC(=O)C=CCC(C)(C)C | [C-]#CCC(=O)C=CCC(C)(C)C | 78.0 |